Enthalpies of homolysis of Cc1ncoc1C(C#N)=CC1(O)CCCc2sc(O)nc21, calculated (gas phase, 298.15 K, some bonds left out, ±0.03 eV)

bond: radicals formed; enthalpy of homolysis (eV)
- C-O: Cc1ncoc1C(C#N)=C[C]1CCCc2sc(O)nc21 + [OH]; 2.941
- O-H: Cc1ncoc1C(C#N)=CC1(O)CCCc2sc([O])nc21 + [H]; 3.390
- C-H: Cc1ncoc1C(C#N)=CC1(O)CC[CH]c2sc(O)nc21 + [H]; 3.732
- C-H: [CH2]c1ncoc1C(C#N)=CC1(O)CCCc2sc(O)nc21 + [H]; 3.824
- C-C: [CH]=C(C#N)c1ocnc1C + O[C]1CCCc2sc(O)nc21; 3.836
- C-H: Cc1ncoc1C(C#N)=CC1(O)C[CH]Cc2sc(O)nc21 + [H]; 4.304
- C-H: Cc1ncoc1C(C#N)=CC1(O)[CH]CCc2sc(O)nc21 + [H]; 4.336
- C-H: Cc1ncoc1C(=[C]C1(O)CCCc2sc(O)nc21)C#N + [H]; 4.808
- C-C: [CH3] + N#CC(=CC1(O)CCCc2sc(O)nc21)c1[c]nco1; 4.865
- C-O: Cc1ncoc1C(C#N)=CC1(O)CCCc2s[c]nc21 + [OH]; 4.919
- C-H: Cc1n[c]oc1C(C#N)=CC1(O)CCCc2sc(O)nc21 + [H]; 5.143
- C-C: Cc1[c]ocn1 + N#C[C]=CC1(O)CCCc2sc(O)nc21; 5.170
- C-C: Cc1ncoc1[C]=CC1(O)CCCc2sc(O)nc21 + [C]#N; 5.288